Conformers, calculated (isolated molecules, atoms numbered as in the SMILES, hydrogens last, from a machine-learned potential, ±0.1 kcal/mol):

Br[C@H]1C[C@@H](Cc2ccccc2)CO1:

conformer: shape | energy above the lowest (kcal/mol)
1: C3-C4-C5-C6 -65°; C4-C5-C6-C7 -75° | 0.00
2: C3-C4-C5-C6 178°; C4-C5-C6-C7 -105° | 0.12

Br[C@H]1CCOC1:

conformer: shape; energy above the lowest (kcal/mol)
1: differs in other angles; 0.00
2: differs in other angles; 0.30

Br[C@H]1CO[C@H](Cc2ccccc2)C1:

conformer: shape | energy above the lowest (kcal/mol)
1: O4-C5-C6-C7 -66°; C5-C6-C7-C8 -98° | 0.00
2: O4-C5-C6-C7 -64°; C5-C6-C7-C8 75° | 0.29
3: O4-C5-C6-C7 177°; C5-C6-C7-C8 -76° | 0.96

Br[C@H]1CO[C@@H](Cc2ccccc2)C1:

1: O4-C5-C6-C7 62°; C5-C6-C7-C8 -78° | 0.00
2: O4-C5-C6-C7 -177°; C5-C6-C7-C8 -104° | 0.38
3: O4-C5-C6-C7 -175°; C5-C6-C7-C8 -101° | 0.57
4: O4-C5-C6-C7 -65°; C5-C6-C7-C8 -93° | 1.32

C#C[C@H]1C[C@H](Br)CO1:

conformer: shape; energy above the lowest (kcal/mol)
1: differs in other angles; 0.00
2: differs in other angles; 0.33

C#C[C@H]1C[C@@H](Br)CO1:

1: differs in other angles; 0.00
2: differs in other angles; 1.19